**Enthalpies of homolysis (computed, isolated molecules, 298.15 K, machine-learned potential, ±0.017 eV)**

**C=NCC1CCC1**

bond: radicals formed; enthalpy of homolysis (eV)
- C-N: C=[N] + [CH2]C1CCC1; 3.160
- C-C: [CH2]N=C + [CH]1CCC1; 3.411
- C-H: [CH]=NCC1CCC1 + [H]; 4.203
- C-H: C=N[CH]C1CCC1 + [H]; 3.694
- C-H: C=NC[C]1CCC1 + [H]; 4.304
- C-H: C=NCC1[CH]CC1 + [H]; 4.353
- C-H: C=NCC1C[CH]C1 + [H]; 4.330

**C=NCCC**

- C-N: C=[N] + [CH2]CC; 3.197
- C-C: [CH2]N=C + [CH2]C; 3.346
- C-C: [CH2]CN=C + [CH3]; 3.917
- C-H: [CH]=NCCC + [H]; 4.202
- C-H: C=N[CH]CC + [H]; 3.712
- C-H: C=NC[CH]C + [H]; 4.334
- C-H: [CH2]CCN=C + [H]; 4.403

**C=NCCC(C)=O**

- C-N: C=[N] + [CH2]CC(C)=O; 3.219
- C-C: [CH2]N=C + [CH2]C(C)=O; 3.163
- C-C: [CH2]CN=C + C[C]=O; 3.685
- C-C: C=NCC[C]=O + [CH3]; 3.688
- C-H: [CH]=NCCC(C)=O + [H]; 4.246
- C-H: C=N[CH]CC(C)=O + [H]; 3.751
- C-H: C=NC[CH]C(C)=O + [H]; 4.058
- C-H: [CH2]C(=O)CCN=C + [H]; 4.182

**C=NCCF**

- C-N: C=[N] + [CH2]CF; 3.220
- C-C: [CH2]N=C + [CH2]F; 3.466
- C-F: [CH2]CN=C + [F]; 4.918
- C-H: [CH]=NCCF + [H]; 4.243
- C-H: C=N[CH]CF + [H]; 3.792
- C-H: C=NC[CH]F + [H]; 4.358

**C=NCCO**

- C-N: C=[N] + [CH2]CO; 3.264
- C-C: [CH2]N=C + [CH2]O; 3.303
- C-O: [CH2]CN=C + [OH]; 4.172
- C-H: [CH]=NCCO + [H]; 4.231
- C-H: C=N[CH]CO + [H]; 3.716
- C-H: C=NC[CH]O + [H]; 4.116
- O-H: C=NCC[O] + [H]; 4.617

**C=NCF**

- C-N: C=[N] + [CH2]F; 3.437
- C-F: [CH2]N=C + [F]; 4.524
- C-H: [CH]=NCF + [H]; 4.343
- C-H: C=N[CH]F + [H]; 3.675

**C=NCN(C)C**

- C-N: C=[N] + [CH2]N(C)C; 2.897
- C-N: [CH2]N=C + C[N]C; 2.992
- C-N: C=NC[N]C + [CH3]; 3.506
- C-H: [CH]=NCN(C)C + [H]; 4.181
- C-H: C=N[CH]N(C)C + [H]; 3.281
- C-H: [CH2]N(C)CN=C + [H]; 4.029

**C=NCO**

- C-N: C=[N] + [CH2]O; 3.150
- C-O: [CH2]N=C + [OH]; 3.654
- C-H: [CH]=NCO + [H]; 4.228
- C-H: C=N[CH]O + [H]; 3.324
- O-H: C=NC[O] + [H]; 4.506